Computed bond strengths (isolated molecules, 298.15 K, from a machine-learned potential, ±2 kJ/mol)

CC(=O)NC1(C(N)=O)CCCCC1S(C)(=O)=O:

bond,radicals formed,bond dissociation enthalpy (kJ/mol)
C-C,[CH3] (methyl radical) + CS(=O)(=O)C1CCCCC1(N[C]=O)C(N)=O,374.0
C-N,C[C]=O (acetyl radical) + CS(=O)(=O)C1CCCCC1([NH])C(N)=O,392.0
C-N,CC([NH])=O + CS(=O)(=O)C1CCCC[C]1C(N)=O,364.6
C-C,CC(=O)N[C]1CCCCC1S(C)(=O)=O + N[C]=O,334.7
C-N,CC(=O)NC1([C]=O)CCCCC1S(C)(=O)=O + [NH2] (amino radical),429.8
C-S,CC(=O)NC1(C(N)=O)[CH]CCCC1 + C[S](=O)=O,297.0
C-S,CC(=O)NC1(C(N)=O)CCCCC1[S](=O)=O + [CH3] (methyl radical),299.3
C-H,[CH2]C(=O)NC1(C(N)=O)CCCCC1S(C)(=O)=O + [H] (hydrogen atom),414.9
N-H,CC(=O)[N]C1(C(N)=O)CCCCC1S(C)(=O)=O + [H] (hydrogen atom),445.9
N-H,CC(=O)NC1(C([NH])=O)CCCCC1S(C)(=O)=O + [H] (hydrogen atom),478.1
C-H,CC(=O)NC1(C(N)=O)[CH]CCCC1S(C)(=O)=O + [H] (hydrogen atom),415.8
C-H,CC(=O)NC1(C(N)=O)C[CH]CCC1S(C)(=O)=O + [H] (hydrogen atom),417.1
C-H,CC(=O)NC1(C(N)=O)CC[CH]CC1S(C)(=O)=O + [H] (hydrogen atom),417.1
C-H,CC(=O)NC1(C(N)=O)CCC[CH]C1S(C)(=O)=O + [H] (hydrogen atom),406.8
C-H,CC(=O)NC1(C(N)=O)CCCC[C]1S(C)(=O)=O + [H] (hydrogen atom),398.2
C-H,[CH2]S(=O)(=O)C1CCCCC1(NC(C)=O)C(N)=O + [H] (hydrogen atom),423.7

CC(=O)NC1(C)CCC1:

bond,radicals formed,bond dissociation enthalpy (kJ/mol)
C-C,[CH3] (methyl radical) + CC1(N[C]=O)CCC1,364.7
C-N,C[C]=O (acetyl radical) + CC1([NH])CCC1,399.1
C-N,CC([NH])=O + C[C]1CCC1,405.7
C-C,CC(=O)N[C]1CCC1 + [CH3] (methyl radical),361.8
C-H,[CH2]C(=O)NC1(C)CCC1 + [H] (hydrogen atom),411.3
N-H,CC(=O)[N]C1(C)CCC1 + [H] (hydrogen atom),446.8
C-H,[CH2]C1(NC(C)=O)CCC1 + [H] (hydrogen atom),428.5
C-H,CC(=O)NC1(C)[CH]CC1 + [H] (hydrogen atom),422.8
C-H,CC(=O)NC1(C)C[CH]C1 + [H] (hydrogen atom),419.4